Electron affinities of radicals, calculated (gas phase, 298.15 K, ±0.5 kcal/mol):

radical,anion,electron affinity (kcal/mol)
CCC[C](O)C(=O)O,CCC[C-](O)C(=O)O,27.9
COC[C](N)C(=O)O,COC[C-](N)C(=O)O,31.2
CCC[C](C)C(=O)O,CCC[C-](C)C(=O)O,34.5
CO[C](CCN)C(=O)O,CO[C-](CCN)C(=O)O,35.0
C[C](CP(C)C)C(=O)O,C[C-](CP(C)C)C(=O)O,38.5
C[C](CN)C(=O)O,C[C-](CN)C(=O)O,38.7
C[C](S)C(=O)O,C[C-](S)C(=O)O,39.6
CO[C](CC=O)C(=O)O,CO[C-](CC=O)C(=O)O,41.2
C[C](Cl)C(=O)O,C[C-](Cl)C(=O)O,41.5
CN(C)C[C](F)C(=O)O,CN(C)C[C-](F)C(=O)O,42.2
CN(C)C[CH]C(=O)O,CN(C)C[CH-]C(=O)O,43.2
CP(C)C[CH]C(=O)O,CP(C)C[CH-]C(=O)O,43.2
COC([CH]C=O)C(=O)O,COC([CH-]C=O)C(=O)O,61.3
CC([S])C(=O)O,CC([S-])C(=O)O,69.5
CN(C)CCC([O])=O,CN(C)CCC(=O)[O-],74.1
CCCC(C)C([O])=O,CCCC(C)C(=O)[O-],78.4
CP(C)CCC([O])=O,CP(C)CCC(=O)[O-],81.0
CN(C)CC(F)C([O])=O,CN(C)CC(F)C(=O)[O-],81.6
CC(CP(C)C)C([O])=O,CC(CP(C)C)C(=O)[O-],82.2
CC(CN)C([O])=O,CC(CN)C(=O)[O-],82.3
COCC(N)C([O])=O,COCC(N)C(=O)[O-],83.4
CC(S)C([O])=O,CC(S)C(=O)[O-],87.2
CC(Cl)C([O])=O,CC(Cl)C(=O)[O-],87.4
COC(CCN)C([O])=O,COC(CCN)C(=O)[O-],87.9
COC(CC=O)C([O])=O,COC(CC=O)C(=O)[O-],89.5
CCCC(O)C([O])=O,CCCC(O)C(=O)[O-],92.0